Electron affinities of radicals (computed, gas phase, 298.15 K, from a machine-learned potential, ±2 kJ/mol)

radical: anion; electron affinity (kJ/mol)
[CH2]C(=O)OCOc1ccccc1: [CH2-]C(=O)OCOc1ccccc1; 212
[CH2]C(=O)CC(C)OP(=O)(OC)OC: [CH2-]C(=O)CC(C)OP(=O)(OC)OC; 220
[O]c1cnc(F)o1: [O-]c1cnc(F)o1; 225
CC(C)c1cc(C[O])ccn1: CC(C)c1cc(C[O-])ccn1; 231
COc1nncn1C#C[O]: COc1nncn1C#C[O-]; 262
[C]#CCC(Cl)Cl: [C-]#CCC(Cl)Cl; 321